## Computed binding of pairs of molecules (gas phase, best geometry found, against the relaxed molecules far apart, ±0.004 eV)

pair                                      energy gained on contact (eV)  closest contact
Br/C=C/CBr with formaldehyde (C=O)        0.206                          H···O 2.49 Å
C=C=CCCCl with fluorobenzene (Fc1ccccc1)  0.226                          H···F 2.49 Å